Bond dissociation enthalpies (computed, isolated molecules, 298.15 K, from a machine-learned potential, ±0.5 kcal/mol):

CSCNC(=O)CC#N

{"bond": "C-C", "radicals_formed": "[CH2]C(=O)NCSC + [C]#N", "bond_dissociation_enthalpy_kcal_per_mol": 115.9}
{"bond": "N-H", "radicals_formed": "CSC[N]C(=O)CC#N + [H]", "bond_dissociation_enthalpy_kcal_per_mol": 109.0}
{"bond": "C-N", "radicals_formed": "CSC[NH] + N#CC[C]=O", "bond_dissociation_enthalpy_kcal_per_mol": 100.5}
{"bond": "C-H", "radicals_formed": "[CH2]SCNC(=O)CC#N + [H]", "bond_dissociation_enthalpy_kcal_per_mol": 94.5}
{"bond": "C-N", "radicals_formed": "[CH2]SC + N#CCC([NH])=O", "bond_dissociation_enthalpy_kcal_per_mol": 92.2}
{"bond": "C-H", "radicals_formed": "CS[CH]NC(=O)CC#N + [H]", "bond_dissociation_enthalpy_kcal_per_mol": 91.5}
{"bond": "C-H", "radicals_formed": "CSCNC(=O)[CH]C#N + [H]", "bond_dissociation_enthalpy_kcal_per_mol": 91.5}
{"bond": "C-C", "radicals_formed": "CSCN[C]=O + [CH2]C#N", "bond_dissociation_enthalpy_kcal_per_mol": 80.0}
{"bond": "C-S", "radicals_formed": "[CH3] + N#CCC(=O)NC[S]", "bond_dissociation_enthalpy_kcal_per_mol": 75.2}
{"bond": "C-S", "radicals_formed": "C[S] + [CH2]NC(=O)CC#N", "bond_dissociation_enthalpy_kcal_per_mol": 67.2}

CSCNC(=O)CC=O

{"bond": "N-H", "radicals_formed": "CSC[N]C(=O)CC=O + [H]", "bond_dissociation_enthalpy_kcal_per_mol": 108.0}
{"bond": "C-N", "radicals_formed": "CSC[NH] + O=[C]CC=O", "bond_dissociation_enthalpy_kcal_per_mol": 99.1}
{"bond": "C-H", "radicals_formed": "[CH2]SCNC(=O)CC=O + [H]", "bond_dissociation_enthalpy_kcal_per_mol": 94.2}
{"bond": "C-N", "radicals_formed": "[CH2]SC + [NH]C(=O)CC=O", "bond_dissociation_enthalpy_kcal_per_mol": 91.0}
{"bond": "C-H", "radicals_formed": "CS[CH]NC(=O)CC=O + [H]", "bond_dissociation_enthalpy_kcal_per_mol": 91.0}
{"bond": "C-H", "radicals_formed": "CSCNC(=O)C[C]=O + [H]", "bond_dissociation_enthalpy_kcal_per_mol": 90.2}
{"bond": "C-H", "radicals_formed": "CSCNC(=O)[CH]C=O + [H]", "bond_dissociation_enthalpy_kcal_per_mol": 90.0}
{"bond": "C-C", "radicals_formed": "CSCN[C]=O + [CH2]C=O", "bond_dissociation_enthalpy_kcal_per_mol": 80.8}
{"bond": "C-C", "radicals_formed": "[CH2]C(=O)NCSC + [CH]=O", "bond_dissociation_enthalpy_kcal_per_mol": 79.8}
{"bond": "C-S", "radicals_formed": "[CH3] + O=CCC(=O)NC[S]", "bond_dissociation_enthalpy_kcal_per_mol": 74.8}
{"bond": "C-S", "radicals_formed": "C[S] + [CH2]NC(=O)CC=O", "bond_dissociation_enthalpy_kcal_per_mol": 66.7}

CSCNC(=O)CO

{"bond": "N-H", "radicals_formed": "CSC[N]C(=O)CO + [H]", "bond_dissociation_enthalpy_kcal_per_mol": 107.2}
{"bond": "O-H", "radicals_formed": "CSCNC(=O)C[O] + [H]", "bond_dissociation_enthalpy_kcal_per_mol": 105.7}
{"bond": "C-N", "radicals_formed": "CSC[NH] + O=[C]CO", "bond_dissociation_enthalpy_kcal_per_mol": 99.1}
{"bond": "C-H", "radicals_formed": "[CH2]SCNC(=O)CO + [H]", "bond_dissociation_enthalpy_kcal_per_mol": 94.6}
{"bond": "C-H", "radicals_formed": "CS[CH]NC(=O)CO + [H]", "bond_dissociation_enthalpy_kcal_per_mol": 91.9}
{"bond": "C-O", "radicals_formed": "[CH2]C(=O)NCSC + [OH]", "bond_dissociation_enthalpy_kcal_per_mol": 91.7}
{"bond": "C-N", "radicals_formed": "[CH2]SC + [NH]C(=O)CO", "bond_dissociation_enthalpy_kcal_per_mol": 90.0}
{"bond": "C-C", "radicals_formed": "CSCN[C]=O + [CH2]O", "bond_dissociation_enthalpy_kcal_per_mol": 86.0}
{"bond": "C-H", "radicals_formed": "CSCNC(=O)[CH]O + [H]", "bond_dissociation_enthalpy_kcal_per_mol": 84.7}
{"bond": "C-S", "radicals_formed": "[CH3] + O=C(CO)NC[S]", "bond_dissociation_enthalpy_kcal_per_mol": 75.5}
{"bond": "C-S", "radicals_formed": "C[S] + [CH2]NC(=O)CO", "bond_dissociation_enthalpy_kcal_per_mol": 67.7}

CSCNC(=O)CSC

{"bond": "N-H", "radicals_formed": "CSC[N]C(=O)CSC + [H]", "bond_dissociation_enthalpy_kcal_per_mol": 108.6}
{"bond": "C-N", "radicals_formed": "CSC[NH] + CSC[C]=O", "bond_dissociation_enthalpy_kcal_per_mol": 99.0}
{"bond": "C-H", "radicals_formed": "[CH2]SCC(=O)NCSC + [H]", "bond_dissociation_enthalpy_kcal_per_mol": 95.0}
{"bond": "C-H", "radicals_formed": "[CH2]SCNC(=O)CSC + [H]", "bond_dissociation_enthalpy_kcal_per_mol": 93.8}
{"bond": "C-H", "radicals_formed": "CS[CH]NC(=O)CSC + [H]", "bond_dissociation_enthalpy_kcal_per_mol": 91.9}
{"bond": "C-N", "radicals_formed": "[CH2]SC + CSCC([NH])=O", "bond_dissociation_enthalpy_kcal_per_mol": 91.1}
{"bond": "C-H", "radicals_formed": "CS[CH]C(=O)NCSC + [H]", "bond_dissociation_enthalpy_kcal_per_mol": 89.4}
{"bond": "C-C", "radicals_formed": "CSCN[C]=O + [CH2]SC", "bond_dissociation_enthalpy_kcal_per_mol": 82.0}
{"bond": "C-S", "radicals_formed": "CSCNC(=O)C[S] + [CH3]", "bond_dissociation_enthalpy_kcal_per_mol": 75.1}
{"bond": "C-S", "radicals_formed": "[CH3] + CSCC(=O)NC[S]", "bond_dissociation_enthalpy_kcal_per_mol": 74.9}
{"bond": "C-S", "radicals_formed": "[CH2]C(=O)NCSC + C[S]", "bond_dissociation_enthalpy_kcal_per_mol": 71.2}
{"bond": "C-S", "radicals_formed": "C[S] + [CH2]NC(=O)CSC", "bond_dissociation_enthalpy_kcal_per_mol": 67.6}